**Isomers, computed (isolated molecules, 298.15 K, from a machine-learned potential, ±0.8 kJ/mol)**

C6H9ClOS:

isomer	enthalpy above the lowest of these (kJ/mol)
C[S@@](=O)[C@H]1C[C@@H]1/C=C/Cl	0
C[S@@](=O)[C@@H]1C[C@@H]1/C=C\Cl	3
C[S@@](=O)[C@@H]1C[C@H]1/C=C\Cl	3
C[S@@](=O)[C@@H]1C[C@@H]1/C=C/Cl	11

C4H7BrN2O3:

isomer	enthalpy above the lowest of these (kJ/mol)
CO/C(C[N+](=O)[O-])=N/CBr	0
CO/C(C[N+](=O)[O-])=N\CBr	19